## Calculated isomers (gas phase, 298.15 K)

### C14H21NOS (±0.012 eV)

isomer: ΔH relative to the lowest isomer listed (eV)
c1cc(C[C@@H]2OCC[C@@H]3CCCCC[C@@H]32)ns1: 0.151
c1cc(C[C@@H]2OCC[C@H]3CCCCC[C@@H]32)ns1: 0.232
c1cc(C[C@@H]2OCC[C@@H]3CCCCC[C@H]32)ns1: 0.000
c1cc(C[C@@H]2OCC[C@H]3CCCCC[C@H]32)ns1: 0.159

### C11H16 (±0.009 eV)

C=CC[C@@H]1C=CCC[C@@H]1C=C: 0.062
C=CC[C@@H]1C=CCC[C@H]1C=C: 0.000

### C7H6F2N2O2 (±0.01 eV)

N#CC[C@@H]1C(=O)NC(=O)[C@@H]1C(F)F: 0.139
N#CC[C@@H]1C(=O)NC(=O)[C@H]1C(F)F: 0.000

### C5H10O3S (±0.008 eV)

C[S@@](=O)[C@@H](CO)CC=O: 0.011
C[S@@](=O)[C@H](CO)CC=O: 0.000

### C8H11F3O2S (±0.01 eV)

CO[C@@]12CO[C@H]1[C@@H](C(F)(F)F)CSC2: 0.624
CO[C@@]12CO[C@@H]1[C@@H](C(F)(F)F)CSC2: 0.001
CO[C@@]12CO[C@@H]1[C@H](C(F)(F)F)CSC2: 0.000
CO[C@@]12CO[C@H]1[C@H](C(F)(F)F)CSC2: 0.418

### C10H21NO2Si (±0.03 eV)

C=C[C@@H](OC(=O)CN(C)C)[Si](C)(C)C: 1.287
CC(C)(C)CC(=O)O/N=C/[Si](C)(C)C: 1.469
CO/C(CCC(C)=O)=N/C[Si](C)(C)C: 0.787
CC(=O)CCC(=O)N(C)C[Si](C)(C)C: 0.000

### C13H16N2O2 (±0.03 eV)

CO/C(Cc1ccc(OC)cc1)=N/CCC#N: 0.000
CO/C(CCC#N)=N/Cc1ccc(OC)cc1: 0.042

### C6H10F3NO2 (±0.01 eV)

C[C@@H]1OCNC[C@@H]1OC(F)(F)F: 0.146
C[C@@H]1OCNC[C@H]1OC(F)(F)F: 0.000